**Calculated bonds broken and formed (isolated molecules, 298.15 K, bond dissociation enthalpies in kcal/mol, from a machine-learned potential, ±0.6 kcal/mol)**

C[Si](C)(C)NC(=O)c1nsc(N)n1 + ammonia (N) → C[Si](C)(C)NC(N)=O + Nc1ncns1; broken C-C in C[Si](C)(C)NC(=O)c1nsc(N)n1 100.5, N-H in ammonia (N) 107.2; formed C-N in C[Si](C)(C)NC(N)=O 97.0, C-H in Nc1ncns1 112.5; ΔH 207.7 - 209.5 = -1.8 kcal/mol